Conformers, computed (gas phase, atoms numbered as in the SMILES, hydrogens last, ±0.004 eV)

C=C[C@@H](O)[C@@H]1CC[C@H](C(=O)N[C@H]2Cc3scnc32)C[C@H]1OC

conformer: shape | ΔE (eV)
- 1: C1-C2-C3-O4 -17°; C2-C3-O4-H27 -56°; C2-C3-C5-C6 175°; C7-C8-C9-O10 -62°; C8-C9-N11-C12 179°; C3 on C5 axial; C9 on C8 equatorial; O21 on C20 axial | 0.000
- 2: C1-C2-C3-O4 -113°; C2-C3-O4-H27 53°; C2-C3-C5-C6 -167°; C7-C8-C9-O10 -83°; C8-C9-N11-C12 -175°; C3 on C5 axial; C9 on C8 equatorial; O21 on C20 axial | 0.061
- 3: C1-C2-C3-O4 121°; C2-C3-O4-H27 -54°; C2-C3-C5-C6 -65°; C7-C8-C9-O10 -95°; C8-C9-N11-C12 -176°; C3 on C5 axial; C9 on C8 equatorial; O21 on C20 axial | 0.076
- 4: C1-C2-C3-O4 -16°; C2-C3-O4-H27 -56°; C2-C3-C5-C6 176°; C7-C8-C9-O10 59°; C8-C9-N11-C12 178°; C3 on C5 axial; C9 on C8 equatorial; O21 on C20 axial | 0.081
- 5: C1-C2-C3-O4 121°; C2-C3-O4-H27 -56°; C2-C3-C5-C6 -69°; C7-C8-C9-O10 -107°; C8-C9-N11-C12 -175° | 0.115

C=C[C@@H](O)C1CCCCCC1

- 1: C1-C2-C3-O4 117°; C2-C3-O4-H16 -51°; C2-C3-C5-C6 180° | 0.000
- 2: C1-C2-C3-O4 120°; C2-C3-O4-H16 -50°; C2-C3-C5-C6 -55° | 0.000
- 3: C1-C2-C3-O4 120°; C2-C3-O4-H16 -51°; C2-C3-C5-C6 71° | 0.021
- 4: C1-C2-C3-O4 5°; C2-C3-O4-H16 59°; C2-C3-C5-C6 175° | 0.044
- 5: C1-C2-C3-O4 122°; C2-C3-O4-H16 -54°; C2-C3-C5-C6 -66° | 0.047